# Geometry (calculated, gas phase, Å, at the energy minimum)

31
C15H13FN2
C 1.2188 2.4294 3.8287
H -0.8186 -3.1359 -0.7222
H 0.3213 -2.0111 3.0820
C -1.0555 -0.8723 -2.2190
H -2.2057 -1.4823 0.4719
H -0.3788 2.6913 1.7143
H 1.4112 2.2954 -4.0898
H 2.1773 1.2120 -2.0739
H -1.4656 0.8586 0.4582
H -0.0708 1.9834 -4.7739
C 0.2928 0.9440 -3.0686
N 1.7317 3.2884 4.4122
C 0.7852 0.0410 3.4919
C 0.5860 1.3666 3.1022
C 1.2672 0.6279 -2.1202
C 0.1765 -0.9836 2.7819
H -1.9659 -1.4571 -2.2733
C -1.2444 -1.8035 0.8772
C -0.6373 -0.6944 1.6886
H -1.6391 0.4066 -3.8392
F -1.4950 -2.8957 1.7025
C -0.0902 -1.1899 -1.2642
H 1.4130 -0.1763 4.3437
C -0.2288 1.6630 2.0085
C -0.8389 0.6317 1.3105
C -0.3364 -2.2760 -0.2554
C 1.0717 -0.4217 -1.2333
H 0.6031 -2.6157 0.1826
N 0.4534 2.0401 -3.9170
H 1.8359 -0.6418 -0.4986
C -0.8742 0.1778 -3.1083
SMILES: N#Cc1ccc([C@H](F)Cc2ccc(N)cc2)cc1

24
C11H10FNO
C 0.4608 0.6948 -1.9888
C -0.7355 -1.1109 -3.3820
N -1.8697 -0.4315 5.1436
H -1.1736 -0.5959 -1.2885
H -1.6472 -1.6780 -3.5098
H -0.8851 2.0894 2.9572
H 2.0122 1.5193 -0.7925
F -0.3298 1.8309 -1.8437
H -0.1906 -2.1219 2.6069
H -0.3011 -0.6873 -4.2783
C -0.6115 -0.0388 2.9111
C 1.4246 0.6015 -0.8155
C 0.1987 1.4594 1.2117
H 0.9952 -1.7450 0.4687
H 0.3014 2.4613 0.8189
C -0.4705 1.2561 2.4090
C -0.4551 -0.4890 -2.0932
C 0.5877 -0.9048 1.0156
H 1.0262 0.8041 -2.9156
O 0.2101 -1.6930 -2.4735
C -0.0798 -1.1228 2.2118
C 0.7351 0.3843 0.5023
C -1.3058 -0.2560 4.1472
H 2.1034 -0.2262 -1.0225
SMILES: N#Cc1ccc(C[C@H](F)[C@H]2CO2)cc1

25
C11H10FNO2
C -1.1154 2.5366 0.4564
O -0.4962 3.5635 -0.1514
O -1.2863 2.4921 1.6481
C 2.4306 -1.5074 -0.6297
H -0.2547 4.1896 0.5430
N 4.7450 -2.0693 -1.6538
F -2.6908 -0.4875 -0.9536
H 3.2201 -0.0459 0.7291
C 2.3305 -0.5475 0.3773
H -0.8350 -2.3663 -0.8906
C -1.5470 1.4961 -0.5352
H -3.1452 0.6513 0.6326
H 1.0088 0.4933 1.7015
C 3.7110 -1.8197 -1.1959
C 1.2866 -2.1664 -1.0851
C -1.4074 -0.5330 1.0379
C -0.0643 -0.8979 0.4709
C 0.0513 -1.8604 -0.5347
H -1.2829 0.0228 1.9652
H -1.9844 -1.4315 1.2586
H 1.3734 -2.9109 -1.8630
H -2.2115 1.9700 -1.2579
C 1.0875 -0.2497 0.9184
C -2.2542 0.3175 0.1013
H -0.6696 1.1607 -1.0893
SMILES: N#Cc1ccc(C[C@H](F)CC(=O)O)cc1

22
C10H9F2N
H 2.1126 -0.4544 -1.0084
H -0.9854 2.9214 0.8440
H 0.5218 -2.5315 0.0651
H 0.1349 -1.4927 -2.1509
C 1.4321 0.2794 -0.5964
H -1.5164 -3.0568 1.4213
C 1.5846 3.5508 1.1597
C -0.4876 -2.3423 -0.3102
N 2.0066 4.4999 1.6718
C -0.8089 1.0316 -0.1638
C -1.3885 -2.1234 0.8768
C 1.9415 1.4190 0.0075
C 1.0653 2.3714 0.5299
H -1.8774 0.8764 -0.2275
C -0.3139 2.1775 0.4413
F -0.8997 -3.4862 -0.9800
H -1.4986 -1.0439 -1.6614
F -2.6378 -1.6910 0.4658
C 0.0554 0.0703 -0.6889
H 3.0075 1.5786 0.0759
C -0.4812 -1.1917 -1.3045
H -0.9668 -1.3625 1.5329
SMILES: N#Cc1ccc(C[C@H](F)CF)cc1

30
C15H12FNO
H 1.3839 2.2558 2.8018
C -1.5872 1.5807 -1.5104
C -2.9225 1.7798 -1.8279
C 1.3998 -1.1185 3.1694
H -3.3963 2.7163 -1.5713
C 1.7648 0.8429 1.2290
F 1.1947 -1.5141 -2.5989
C 0.8817 -0.9998 -1.3526
H 2.8023 -0.1780 -1.0388
C -3.0278 -0.4191 -2.7880
H 2.6445 -1.8755 -0.5811
H 0.1509 -1.6795 -0.9080
C -0.9777 0.3743 -1.8359
H -4.6909 0.9337 -2.7107
C -3.6507 0.7785 -2.4651
C -1.6850 -0.6311 -2.4834
H 1.9000 1.6020 0.4716
H 1.7937 -2.5208 1.6034
C 1.2857 0.2304 3.5058
O 0.3526 0.2670 -1.4893
N 0.7290 0.9137 5.9438
H -3.5813 -1.1976 -3.2933
C 1.6972 -1.4744 1.8616
C 0.9783 0.6083 4.8548
C 1.4718 1.2136 2.5319
C 1.8808 -0.5028 0.8785
H -1.2000 -1.5508 -2.7725
H 1.2577 -1.8736 3.9285
H -1.0065 2.3413 -1.0090
C 2.1565 -0.9027 -0.5438
SMILES: N#Cc1ccc(C[C@H](F)Oc2ccccc2)cc1

21
C9H9FN2
H -1.2461 1.7379 -0.2593
C 0.1664 -0.2189 0.6054
C 0.0651 0.6878 1.7999
C 0.4125 -2.6965 -2.8119
N 0.4786 -3.3760 -3.7474
H -1.5208 3.2372 0.3645
C -0.9254 -0.9913 0.2081
C 0.3281 -1.8549 -1.6534
H 0.9915 0.6632 2.3722
H 2.3395 -1.1297 -1.8465
H -0.3331 2.7458 2.3128
F 0.9651 2.6320 0.8005
C 1.3423 -0.2765 -0.1460
H 2.1903 0.3251 0.1486
N -1.3395 2.2716 0.5939
C 1.4286 -1.0866 -1.2676
C -0.8527 -1.8071 -0.9127
H -1.8411 -0.9526 0.7826
H -0.7445 0.3596 2.4504
C -0.2053 2.1357 1.4207
H -1.6995 -2.4057 -1.2148
SMILES: N#Cc1ccc(C[C@H](N)F)cc1